# Computed bonds broken and formed (isolated molecules, 298.15 K, bond dissociation enthalpies in kcal/mol, ±0.6 kcal/mol)

CN(C)c1ccc2ccc(C(=O)O)cc2n1 + methane (C) -> methanol (CO) + CN(C)c1ccc2ccc(C=O)cc2n1: ΔH 31.0 kcal/mol
  broken: O-C in CN(C)c1ccc2ccc(C(=O)O)cc2n1 109.2, C-H in methane (C) 104.7
  formed: O-C in methanol (CO) 91.8, C-H in CN(C)c1ccc2ccc(C=O)cc2n1 91.1